Calculated proton affinities (isolated molecules, 298.15 K, ±2 kJ/mol)

**COCOC(=O)C(N)C(C)C**

| ion formed | atom | proton affinity (kJ/mol) |
| --- | --- | --- |
| COCOC(=O)C([NH3+])C(C)C | N | 932.9 |
| COCOC(=[OH+])C(N)C(C)C | O | 898.0 |

**COCOC(=O)C(N)C(N)=O**

| ion formed | atom | proton affinity (kJ/mol) |
| --- | --- | --- |
| COCOC(=O)C([NH3+])C(N)=O | N | 925.1 |
| COCOC(=O)C(N)C(N)=[OH+] | O | 910.3 |

**COCOC(=O)C(N)CO**

| ion formed | atom | proton affinity (kJ/mol) |
| --- | --- | --- |
| COCOC(=O)C([NH3+])CO | N | 930.5 |
| COCOC(=[OH+])C(N)CO | O | 893.2 |

**COCOC(=O)C(N)Cc1ccccc1**

| ion formed | atom | proton affinity (kJ/mol) |
| --- | --- | --- |
| COCOC(=O)C([NH3+])Cc1ccccc1 | N | 941.9 |
| COCOC(=[OH+])C(N)Cc1ccccc1 | O | 899.8 |

**COCOC(=O)C(N)F**

| ion formed | atom | proton affinity (kJ/mol) |
| --- | --- | --- |
| COCOC(=O)C([NH3+])F | N | 853.6 |
| COCOC(=[OH+])C(N)F | O | 834.2 |

**COCOC(=O)C(N)N**

| ion formed | atom | proton affinity (kJ/mol) |
| --- | --- | --- |
| COCOC(=O)C(N)[NH3+] | N | 924.9 |
| COCOC(=[OH+])C(N)N | O | 881.1 |

**COCOC(=O)C(N)S**

| ion formed | atom | proton affinity (kJ/mol) |
| --- | --- | --- |
| COCOC(=O)C([NH3+])S | N | 901.6 |
| COCOC(=[OH+])C(N)S | O | 868.4 |
| C[OH+]COC(=O)C(N)S | O | 816.3 |

**COCOC(=O)C(N)S(C)(=O)=O**

| ion formed | atom | proton affinity (kJ/mol) |
| --- | --- | --- |
| COCOC(=O)C([NH3+])S(C)(=O)=O | N | 881.7 |
| C[OH+]COC(=O)C(N)S(C)(=O)=O | O | 853.0 |
| COCOC(=O)C(N)S(C)(=O)=[OH+] | O | 845.3 |
| COCOC(=[OH+])C(N)S(C)(=O)=O | O | 843.0 |